A distorted molecule: calculated positions (Å) and forces (eV/Å, ±0.009); atoms in the order of the SMILES, hydrogens last

## C=CC[C@H]1C(=O)N[C@@H]1SC

Energy above the relaxed shape: 8.09 eV

atom x y z Fx Fy Fz
C1 2.83 -1.48 0.98 -2.99 5.23 3.40
C2 2.44 -0.52 0.18 -3.17 2.99 -1.50
C3 1.38 0.77 0.53 7.42 -2.62 -10.88
C4 0.20 0.59 -0.12 -6.16 5.20 0.55
C5 0.13 0.43 -1.63 -3.91 -6.96 9.28
O6 0.41 0.88 -2.61 2.31 3.35 -6.83
N7 -0.69 -0.74 -1.25 0.35 4.11 2.99
C8 -0.73 -0.63 0.29 -0.12 3.37 -4.05
S9 -2.40 -0.62 1.18 1.00 1.64 -1.67
C10 -3.29 0.79 0.24 22.05 -3.99 -11.22
H11 2.62 -1.24 2.06 0.43 -1.08 -0.91
H12 3.33 -2.22 0.62 3.15 -4.74 -1.54
H13 2.47 -0.48 -0.92 0.75 -0.73 0.21
H14 1.46 0.80 1.41 0.12 1.03 12.96
H15 1.91 1.58 0.05 0.22 0.46 0.31
H16 -0.35 1.69 -0.02 0.55 -2.34 0.24
H17 -0.89 -1.57 -1.56 -1.57 -5.93 -3.56
H18 -0.16 -1.27 0.89 0.97 -1.70 0.45
H19 -3.13 0.49 -0.89 -0.99 0.92 2.44
H20 -2.86 1.73 0.47 1.37 0.81 -0.11
H21 -4.00 0.86 0.60 -21.77 1.00 9.45